Computed positions (Å) and forces (kcal/mol/Å, ±0.2), distorted molecules. Atoms in the order of the SMILES, hydrogens last

O/N=C(\F)COc1ccccc1

Energy above the relaxed shape: 17.3 kcal/mol

atom x y z Fx Fy Fz
O1 0.203 -2.311 3.193 -1.8 -6.2 -0.2
N2 0.831 -1.253 2.544 3.3 28.0 14.5
C3 1.229 -1.573 1.385 32.1 200.3 87.1
F4 1.061 -2.631 0.923 -37.2 -234.2 -104.3
C5 1.994 -0.617 0.529 2.9 13.8 7.4
O6 1.445 -0.480 -0.762 -0.8 -2.0 -1.0
C7 0.284 0.235 -0.899 -0.4 0.3 1.0
C8 -0.382 0.870 0.144 0.1 0.0 -0.8
C9 -1.552 1.579 -0.133 -0.3 0.2 0.3
C10 -2.054 1.656 -1.423 0.7 -0.2 -0.3
C11 -1.374 1.014 -2.457 -0.2 0.0 0.0
C12 -0.212 0.305 -2.200 -0.4 0.3 -0.2
H13 -0.032 -1.918 4.037 0.5 -0.7 -2.1
H14 2.072 0.335 1.052 1.2 1.2 -1.3
H15 2.993 -1.017 0.368 0.2 -0.3 -0.1
H16 -0.026 0.813 1.160 0.2 -0.4 0.5
H17 -2.070 2.068 0.680 0.2 -0.1 -0.2
H18 -2.961 2.205 -1.624 -0.1 0.1 -0.1
H19 -1.751 1.065 -3.468 0.0 -0.1 0.1
H20 0.328 -0.200 -2.987 0.1 -0.1 -0.2

C#CC[C@@H]1CC[C@@H](CC)CC1

Energy above the relaxed shape: 8.1 kcal/mol

atom x y z Fx Fy Fz
C1 -0.513 -4.125 2.416 -0.3 0.3 -0.6
C2 -0.897 -3.499 1.459 0.2 -0.2 0.8
C3 -1.326 -2.723 0.298 -0.4 0.3 -0.5
C4 -0.384 -1.563 -0.033 3.3 -0.9 -0.1
C5 -0.326 -0.543 1.099 0.0 -0.4 -0.2
C6 0.587 0.629 0.756 -0.3 0.4 -0.3
C7 0.170 1.318 -0.542 -0.2 -0.9 0.1
C8 1.100 2.467 -0.918 -0.7 0.9 -0.8
C9 1.109 3.619 0.078 0.5 -0.5 0.3
C10 0.099 0.291 -1.669 2.7 -0.9 -0.9
C11 -0.814 -0.880 -1.327 124.6 -44.8 -14.4
H12 -0.185 -4.683 3.257 0.0 0.0 0.1
H13 -1.401 -3.390 -0.564 0.0 0.0 0.0
H14 -2.330 -2.329 0.481 0.1 -0.3 0.0
H15 0.622 -1.973 -0.176 -0.2 -0.2 0.5
H16 -1.339 -0.170 1.283 -0.2 0.3 0.2
H17 0.005 -1.028 2.020 -0.1 0.1 -0.2
H18 1.615 0.268 0.643 0.3 -0.2 0.0
H19 0.592 1.342 1.582 0.0 0.1 0.2
H20 -0.838 1.729 -0.396 -0.1 0.3 0.2
H21 2.114 2.073 -1.036 0.3 -0.2 0.0
H22 0.803 2.846 -1.901 0.3 -0.4 0.7
H23 0.100 4.003 0.235 -0.1 0.0 0.1
H24 1.727 4.441 -0.282 0.0 0.1 0.0
H25 1.504 3.311 1.046 -0.3 0.2 -0.4
H26 -0.239 0.775 -2.589 0.0 0.0 0.2
H27 1.110 -0.085 -1.864 0.1 0.6 -0.1
H28 -1.718 -0.560 -1.222 -132.1 47.2 15.4
H29 -0.827 -1.603 -2.145 2.5 -1.0 -0.5

C[S@@](=O)NC(=S)N[S@](C)=O

Energy above the relaxed shape: 29.7 kcal/mol

atom x y z Fx Fy Fz
C1 -2.933 -1.812 0.313 -103.8 52.0 82.8
S2 -1.589 -1.278 -0.455 103.7 33.3 -103.7
O3 -1.863 -0.792 -1.887 -4.1 -19.4 73.0
N4 -1.271 0.030 0.592 -86.9 -15.2 -9.5
C5 -0.153 0.729 0.628 93.8 -31.4 -7.9
S6 -0.023 2.209 1.194 -7.7 61.6 18.9
N7 0.982 0.045 0.299 -1.1 -10.9 -12.3
S8 2.623 0.545 0.698 -68.9 93.6 8.4
C9 2.922 1.558 -0.776 -53.5 -22.5 -8.3
O10 3.336 -0.634 0.504 64.1 -99.6 -13.5
H11 -3.771 -0.946 0.305 38.3 -46.2 2.5
H12 -3.308 -2.649 -0.174 -15.5 -32.5 -24.8
H13 -2.700 -2.106 1.380 -2.9 11.8 -27.6
H14 -2.040 0.696 0.636 -6.8 -6.0 4.4
H15 0.912 -0.922 -0.044 6.7 13.0 5.7
H16 3.884 1.976 -0.736 28.9 10.0 1.9
H17 2.134 2.314 -0.814 6.0 2.3 2.8
H18 2.755 0.876 -1.628 9.7 6.3 7.2